**Conformers, computed (isolated molecules, atoms numbered as in the SMILES, hydrogens last, machine-learned potential, ±0.4 kJ/mol)**

C#C[C@H]1CC[C@]2(C(=O)OC)C[C@@]2(C(N)=O)[C@@H]1C(C)=O:

| conformer | shape | ΔE (kJ/mol) |
| --- | --- | --- |
| 1 | C5-C6-C7-O8 154°; C6-C7-O9-C10 -176°; C11-C12-C13-N14 153°; C12-C13-N14-H31 1°; C12-C16-C17-C18 86°; C2 on C3 equatorial; C7 on C6 axial; C11 on C6 equatorial; C11 on C12 equatorial; C13 on C12 axial; C17 on C16 equatorial; hydrogen bond N14-H···O19 1.87 Å | 0.00 |
| 2 | C5-C6-C7-O8 171°; C6-C7-O9-C10 -179°; C11-C12-C13-N14 171°; C12-C13-N14-H31 -11°; C12-C16-C17-C18 77°; hydrogen bond N14-H···O19 1.95 Å | 1.45 |
| 3 | C5-C6-C7-O8 -21°; C6-C7-O9-C10 177°; C11-C12-C13-N14 154°; C12-C13-N14-H31 1°; C12-C16-C17-C18 87°; hydrogen bond N14-H···O19 1.86 Å | 8.15 |
| 4 | C5-C6-C7-O8 169°; C6-C7-O9-C10 -180°; C11-C12-C13-N14 28°; C12-C13-N14-H31 27°; C12-C16-C17-C18 -169° | 10.24 |
| 5 | C5-C6-C7-O8 157°; C6-C7-O9-C10 -177°; C11-C12-C13-N14 67°; C12-C13-N14-H31 165°; C12-C16-C17-C18 83°; C2 on C3 equatorial; C7 on C6 axial; C11 on C6 equatorial; C11 on C12 equatorial; C13 on C12 axial; C17 on C16 equatorial | 18.13 |

C#C[C@H]1CC[C@H]2[C@@H](C1)C[C@H]2C[C@H]1CCCOCC1:

| conformer | shape | ΔE (kJ/mol) |
| --- | --- | --- |
| 1 | C9-C10-C11-C12 -60°; C10-C11-C12-C13 175° | 0.00 |
| 2 | C9-C10-C11-C12 -168°; C10-C11-C12-C13 173° | 0.69 |
| 3 | C9-C10-C11-C12 -80°; C10-C11-C12-C13 -61° | 5.07 |
| 4 | C9-C10-C11-C12 -78°; C10-C11-C12-C13 66° | 15.07 |
| 5 | C9-C10-C11-C12 -169°; C10-C11-C12-C13 -70° | 18.60 |

C#C[C@H]1CC[C@H]2[C@@H](C1)C[C@@H]2C[C@@H]1CCCOCC1:

| conformer | shape | ΔE (kJ/mol) |
| --- | --- | --- |
| 1 | C9-C10-C11-C12 -164°; C10-C11-C12-C13 -62° | 0.00 |
| 2 | C9-C10-C11-C12 70°; C10-C11-C12-C13 -164° | 0.99 |
| 3 | C9-C10-C11-C12 84°; C10-C11-C12-C13 -63° | 3.59 |
| 4 | C9-C10-C11-C12 76°; C10-C11-C12-C13 60° | 4.21 |
| 5 | C9-C10-C11-C12 -169°; C10-C11-C12-C13 -69° | 12.79 |

C#C[C@H]1CC[C@H]2[C@H](C1)NCC[C@@H]2OC:

| conformer | shape | ΔE (kJ/mol) |
| --- | --- | --- |
| 1 | C11-C12-O13-C14 71°; C2 on C3 equatorial; C12 on C6 equatorial; N9 on C7 equatorial; C5 on C6 equatorial; C8 on C7 equatorial; O13 on C12 equatorial | 0.00 |
| 2 | C11-C12-O13-C14 -67°; C2 on C3 equatorial; C12 on C6 equatorial; N9 on C7 equatorial; C5 on C6 equatorial; C8 on C7 equatorial; O13 on C12 equatorial | 6.82 |
| 3 | C11-C12-O13-C14 79° | 27.20 |
| 4 | C11-C12-O13-C14 73° | 29.46 |

C#C[C@H]1CC[C@@H]2[C@H](C1)NCC[C@@H]2OC:

| conformer | shape | ΔE (kJ/mol) |
| --- | --- | --- |
| 1 | C11-C12-O13-C14 170° | 0.00 |
| 2 | C11-C12-O13-C14 71° | 1.05 |
| 3 | C11-C12-O13-C14 160° | 8.79 |
| 4 | C11-C12-O13-C14 77° | 8.84 |
| 5 | C11-C12-O13-C14 67° | 12.89 |

C#C[C@H]1CC[C@H]2[C@@H]1SCN[C@H]2/C=C/c1c(CC)ccnc1O:

| conformer | shape | ΔE (kJ/mol) |
| --- | --- | --- |
| 1 | N10-C11-C12-C13 -7°; C12-C13-C14-C15 166°; C14-C15-C16-C17 -75°; N20-C21-O22-H44 1°; C5 on C6 axial; C3 on C7 equatorial; C12 on C11 equatorial | 0.00 |
| 2 | N10-C11-C12-C13 16°; C12-C13-C14-C15 -162°; C14-C15-C16-C17 74°; N20-C21-O22-H44 -1°; C5 on C6 axial; C3 on C7 equatorial; C12 on C11 equatorial | 8.40 |
| 3 | N10-C11-C12-C13 -121°; C12-C13-C14-C15 -152°; C14-C15-C16-C17 174°; N20-C21-O22-H44 -2°; C5 on C6 axial; C3 on C7 equatorial; C12 on C11 equatorial | 8.84 |
| 4 | N10-C11-C12-C13 -128°; C12-C13-C14-C15 166°; C14-C15-C16-C17 -75°; N20-C21-O22-H44 1°; C5 on C6 axial; C3 on C7 equatorial; C12 on C11 equatorial | 10.64 |
| 5 | N10-C11-C12-C13 -124°; C12-C13-C14-C15 -56°; C14-C15-C16-C17 -74°; N20-C21-O22-H44 -1°; C5 on C6 axial; C3 on C7 equatorial; C12 on C11 equatorial | 16.14 |